# Vibrations of CN(C)[C@H](NC(F)F)C(=O)O, C5H10F2N2O2 (computed, gas phase, harmonic)

Frequencies (harmonic, cm-1): 34, 62, 75, 129, 152, 193, 242, 247, 275, 290, 360, 392, 433, 511, 546, 571, 601, 678, 730, 806, 827, 893, 962, 1061, 1071, 1073, 1121, 1157, 1165, 1192, 1205, 1208, 1241, 1313, 1321, 1396, 1401, 1418, 1427, 1447, 1479, 1491, 1506, 1514, 1528, 1534, 1843, 3015, 3019, 3033, 3058, 3096, 3099, 3130, 3134, 3527, 3534
Zero-point energy: 105.5 kcal/mol
Entropy at 298.15 K (vibrations below 60 cm^-1 counted as 60): 443.9 J/(mol K)
Rotational constants (GHz): 1.423, 0.822, 0.618